Computed positions (Å) and forces (eV/Å, ±0.009), distorted molecules. Atoms in the order of the SMILES, hydrogens last

O[C@H](C[C@@H]1CO1)C(F)F

Energy above the relaxed shape: 3.282 eV

17
positions, forces
O -1.910 0.296 -0.046 -4.532 -1.582 6.030
C -0.950 0.590 -0.794 6.813 -0.288 -7.433
C 0.260 -0.466 -0.791 -2.939 -1.397 0.486
C 0.815 -0.496 0.549 0.775 -4.345 3.268
C 0.790 -1.865 1.448 2.272 -2.579 -4.036
O -0.060 -0.902 1.744 -1.395 3.051 -0.186
C -0.279 1.972 -0.611 -7.339 0.968 -8.036
F 0.148 2.081 0.498 3.335 1.206 9.036
F 0.715 2.235 -1.474 0.641 -0.325 -1.020
H -1.593 -0.010 0.846 -0.488 0.363 -1.071
H -1.288 0.411 -1.859 0.176 1.210 0.698
H -0.227 -1.483 -1.027 0.800 1.473 0.131
H 1.068 -0.258 -1.470 -0.010 0.256 -0.485
H 1.602 0.202 0.756 -0.015 0.132 0.762
H 1.712 -2.049 2.106 -1.681 0.097 -0.731
H 0.286 -2.915 0.814 1.659 3.084 2.076
H -1.159 2.776 -0.836 1.930 -1.324 0.514

CP(C)C/C=C/O

Energy above the relaxed shape: 0.596 eV

18
positions, forces
C -2.576 -0.348 0.615 -0.405 -0.584 -1.422
P -0.865 -0.790 0.835 1.805 -0.117 0.415
C -0.223 0.779 1.598 -0.450 -0.155 -0.845
C -0.215 -0.500 -0.872 1.947 2.423 1.695
C 1.294 -0.595 -0.999 -2.577 -5.565 1.528
C 2.115 0.359 -1.188 3.402 2.326 -0.982
O 3.511 0.232 -1.278 -1.358 1.432 -0.063
H -2.708 0.586 0.134 0.021 1.297 -0.387
H -3.064 -0.319 1.548 -0.700 -0.141 1.095
H -3.073 -1.051 -0.065 0.081 -0.182 0.459
H -0.627 1.665 1.057 0.596 -0.493 0.290
H -0.612 0.786 2.585 -0.444 0.202 1.055
H 0.862 0.764 1.706 -0.108 0.132 -0.390
H -0.465 0.525 -1.121 -0.440 0.261 -0.291
H -0.700 -1.147 -1.488 -1.279 -1.871 -2.029
H 1.666 -1.677 -0.800 -0.282 1.920 -0.437
H 1.796 1.370 -1.392 0.176 0.114 0.112
H 3.767 -0.663 -1.133 0.017 -0.998 0.191

CC(=O)/C=C/C(=O)OCO

Energy above the relaxed shape: 0.379 eV

18
positions, forces
C -2.912 1.538 0.402 2.929 -0.076 2.484
C -2.700 0.431 -0.548 0.553 0.304 -0.676
O -3.580 0.044 -1.275 -0.804 -0.463 -0.402
C -1.351 -0.164 -0.717 -1.045 -1.500 -1.322
C -0.284 0.154 -0.030 1.759 1.361 1.520
C 1.038 -0.498 -0.247 -0.710 -1.867 -1.385
O 1.207 -1.455 -1.006 -0.123 1.194 0.798
O 1.995 0.010 0.498 0.252 0.716 0.585
C 3.283 -0.580 0.323 -0.035 -1.601 1.077
O 3.308 -1.925 0.829 -0.998 0.665 -2.245
H -2.207 2.392 0.219 -0.740 -0.703 -0.034
H -2.610 1.157 1.447 -0.423 0.560 -1.359
H -3.903 1.845 0.466 -1.646 0.548 -0.225
H -1.306 -0.973 -1.486 0.015 0.782 0.724
H -0.273 0.960 0.734 -0.135 -0.672 -0.578
H 3.521 -0.526 -0.726 0.214 -0.094 -0.294
H 3.950 -0.013 0.953 0.051 0.167 -0.062
H 2.798 -2.425 0.119 0.884 0.680 1.394

CC(C)CC(=N)c1ccc(N)cc1

Energy above the relaxed shape: 0.468 eV

29
positions, forces
C -2.456 2.558 0.153 1.279 1.357 0.781
C -1.307 1.611 0.566 -1.153 0.493 -0.138
C -1.209 1.553 2.091 1.217 -0.392 -1.900
C -0.033 2.067 -0.108 0.458 -1.509 -1.464
C 1.156 1.144 0.146 -3.022 -1.173 -0.793
N 2.122 1.582 0.775 2.127 1.849 1.356
C 1.004 -0.292 -0.231 -0.238 -0.165 -0.461
C 0.280 -0.662 -1.378 0.418 1.148 0.429
C 0.268 -1.974 -1.768 -1.775 -0.205 -1.834
C 0.837 -2.969 -1.026 1.259 -1.834 0.145
N 0.745 -4.326 -1.431 0.854 -0.025 1.469
C 1.575 -2.642 0.121 -0.851 0.318 -0.360
C 1.612 -1.317 0.513 0.556 0.516 0.119
H -2.578 2.626 -0.916 -0.165 -0.263 -0.391
H -2.218 3.624 0.481 -0.291 -1.262 -0.193
H -3.364 2.255 0.638 -0.580 -0.065 0.060
H -1.591 0.622 0.210 0.160 -0.168 -0.093
H -0.419 0.872 2.347 0.125 -0.627 0.411
H -0.883 2.486 2.440 0.174 1.484 0.683
H -2.137 1.283 2.495 -1.164 -0.450 0.799
H 0.248 3.037 0.212 0.265 1.027 0.328
H -0.191 2.093 -1.219 -0.005 0.159 0.855
H 2.826 0.883 0.908 0.591 -0.526 0.121
H -0.215 0.105 -1.991 0.284 -0.502 0.345
H -0.304 -2.241 -2.686 0.558 0.124 0.742
H 1.520 -4.921 -1.106 -0.735 0.685 -0.143
H 0.598 -4.495 -2.393 -0.261 0.158 -0.930
H 2.038 -3.416 0.705 0.157 -0.139 0.151
H 2.201 -1.057 1.392 -0.240 -0.014 -0.093

NCCCCCN[N+](=O)[O-]

Energy above the relaxed shape: 0.397 eV

23
positions, forces
N 0.618 1.033 1.570 -0.023 0.046 0.053
C 1.624 1.287 0.508 0.884 -0.810 1.754
C 0.989 1.534 -0.816 0.520 -1.191 -1.162
C 0.209 0.316 -1.376 -0.181 0.989 -0.749
C -1.265 0.236 -0.957 -0.645 -0.009 -2.077
C -1.612 -1.135 -0.475 -2.653 -0.681 0.822
N -0.986 -1.330 0.795 1.887 -0.688 1.904
N -0.331 -2.554 1.059 -0.106 2.886 0.451
O -0.713 -3.500 0.452 -0.404 -1.891 -0.905
O 0.555 -2.519 1.913 -0.289 -0.048 -0.141
H 0.067 1.873 1.745 0.270 -0.254 0.101
H 1.051 0.731 2.449 -0.147 0.359 -0.510
H 2.261 0.350 0.499 -0.622 1.022 -0.294
H 2.302 2.120 0.796 -0.319 -0.337 -0.272
H 0.372 2.409 -0.824 -0.493 0.587 0.162
H 1.811 1.740 -1.510 -0.085 0.082 0.021
H 0.714 -0.599 -1.112 0.300 -0.331 0.343
H 0.255 0.342 -2.480 -0.021 0.104 0.447
H -1.971 0.465 -1.825 1.033 -0.163 0.984
H -1.504 0.951 -0.199 -0.090 0.454 0.558
H -2.751 -1.204 -0.262 1.625 0.018 -0.778
H -1.341 -1.960 -1.140 -0.024 0.305 -0.083
H -0.419 -0.561 1.225 -0.413 -0.447 -0.627

C#C/C(C)=C/c1ccc([N+](=O)[O-])cc1

Energy above the relaxed shape: 4.242 eV

23
positions, forces
C -2.688 -4.078 -0.339 0.868 2.718 0.223
C -2.224 -3.019 -0.181 2.966 5.952 0.433
C -1.637 -1.625 -0.022 2.558 -4.965 -1.268
C -2.530 -0.688 0.406 -3.884 3.844 3.532
C -0.308 -1.439 -0.238 -1.162 -1.097 -1.141
C 0.472 -0.199 -0.163 -3.894 -3.456 3.292
C 1.369 0.017 -1.040 4.298 -2.526 -8.122
C 2.193 1.111 -1.088 -0.803 1.701 2.759
C 1.981 1.987 -0.078 -1.213 0.636 3.028
N 2.876 3.243 0.224 -0.988 -4.986 -8.700
O 2.502 3.938 1.027 -1.357 4.627 6.412
O 3.559 3.543 -0.774 0.971 -0.211 1.012
C 0.882 1.740 0.905 7.884 8.273 -1.229
C 0.366 0.633 0.942 -7.563 -7.764 1.167
H -3.010 -4.953 -0.422 -2.597 -6.709 -0.699
H -2.225 0.332 0.218 0.385 0.248 0.263
H -2.774 -0.800 1.535 0.408 0.278 -1.567
H -3.503 -0.724 -0.056 -0.355 -0.500 -0.327
H 0.088 -2.287 -0.792 0.703 0.179 0.394
H 1.556 -0.767 -1.969 -0.770 1.864 2.538
H 2.957 1.361 -1.700 2.161 -0.011 -2.306
H 0.875 2.328 1.755 -0.261 1.718 1.212
H -0.467 0.399 1.695 1.645 0.185 -0.903